# Calculated isomers (isolated molecules, 298.15 K, machine-learned potential, ±0.9 kJ/mol)

## C8H15N3O2

isomer: relative enthalpy (kJ/mol)
NN[C@]12CCC[C@H]1CO[C@H](C=O)N2: 0
NN[C@]12CCC[C@H]1CO[C@@H](C=O)N2: 8
NN[C@]12CCC[C@@H]1CO[C@@H](C=O)N2: 13
NN[C@]12CCC[C@@H]1CO[C@H](C=O)N2: 15

## C7H12FN

F[C@H]1C[C@@H]2CCCN[C@@H]21: 0
F[C@H]1C[C@H]2CCCN[C@H]21: 1
F[C@H]1C[C@H]2CCCN[C@@H]21: 24
F[C@H]1C[C@@H]2CCCN[C@H]21: 37

## C10H18N2O2

COC(=O)[C@]12CCNCC[C@H]1CCN2: 0
COC(=O)[C@]12CCNCC[C@@H]1CCN2: 10

## C4H6FNOS

O=C1N[C@H](S)[C@H]1CF: 0
O=C1N[C@H](S)[C@@H]1CF: 2